# Geometry (computed, gas phase, Å, at the energy minimum)

56
C18H33N3OSi
H -0.9691 5.3650 -3.7404
H -0.3159 -2.2281 0.9443
N -0.6430 4.7149 -4.4525
H -0.0286 1.2377 2.3447
C -0.5481 1.9092 -2.0081
C -0.6806 -0.9715 -0.7395
H -2.5889 2.0278 -3.8445
C 0.7912 -4.5515 2.2830
H 0.6187 3.4727 -3.6063
C 2.3217 -1.0368 -0.8247
N 3.5754 -1.6663 1.5688
H 2.5175 -3.8170 4.9228
C 0.1488 -2.0350 -0.0197
H -0.3127 -0.8213 -1.7548
H -2.8197 0.3435 -1.8923
C -2.6024 2.8263 -3.0970
H 0.6546 -0.9681 4.0845
C 2.2761 -1.9908 1.3792
C 4.2337 -1.0414 0.5935
H -4.4530 2.1734 -2.2014
H -3.4950 3.2277 -1.1791
C -2.8091 1.1904 -1.1999
H -0.5050 1.0951 -2.7368
H -1.3992 2.3608 -0.1193
H 0.0896 -2.9684 -0.5863
H 3.3630 -2.3508 4.3984
H -3.3888 0.8982 -0.3234
H 1.8436 -0.7867 -1.7632
O -1.3650 0.1151 1.2300
H 0.4881 -5.1431 3.1491
H 3.6845 -3.8772 3.5927
C 3.6544 -0.7138 -0.6246
H -1.5647 2.0539 1.9716
H -1.3984 4.5894 -5.1110
H -0.0839 -4.4218 1.6472
C -1.1057 1.0924 2.2135
H -0.2002 -2.4403 4.5447
C -3.4323 2.3986 -1.8906
H 1.5279 -5.1334 1.7269
C 2.9024 -3.2763 4.0559
C -1.3711 1.4939 -0.7898
H 0.4812 2.1334 -1.7092
H 0.3293 0.6664 0.2113
C 1.6021 -1.6760 0.1839
H -1.7054 -1.3355 -0.8266
H -1.5289 0.7280 3.1456
H -1.1657 3.9632 -1.9883
C -1.1612 3.1185 -2.7011
H 4.2326 -0.2186 -1.3918
N -0.3565 3.4442 -3.8733
C -0.7039 0.3596 -0.0065
Si 1.5264 -2.9262 2.8535
H -0.6002 -1.6196 3.0309
H -3.0473 3.7041 -3.5687
C 0.2174 -1.8906 3.6986
H 5.2692 -0.7975 0.7959

Structure: CO[C@@H](CCc1cccnc1[Si](C)(C)C)[C@@H]1CCC[C@H](NN)C1

56
C18H33N3OSi
H 2.5338 -3.1281 -2.4011
H 5.9085 -1.0410 0.4214
C -2.5372 1.2939 1.2641
H 6.1269 -2.6631 -0.2591
H 1.0405 -1.1974 -2.8151
H -2.4121 0.5236 2.0292
O -0.6071 -0.8959 0.6974
H 0.4185 -1.4066 2.3613
H 6.2153 -1.2316 -1.2961
C 0.2556 -0.5214 1.7516
C -4.7613 0.1680 -0.2483
H -3.2130 -1.2164 0.3405
H -3.0220 1.7025 4.1098
H -0.1821 0.2634 2.3736
H -5.4984 -0.6186 -0.4154
Si 3.8747 -1.8011 -0.7547
C 1.6741 1.6169 -1.8534
C 0.9146 -0.7960 -1.8060
H -2.4096 1.4547 -0.8661
C -3.9422 1.8797 1.3909
H -4.9156 0.9150 -1.0338
C 5.7039 -1.6733 -0.4413
H 0.7039 1.9076 -2.2340
C 2.6434 2.5835 -1.6325
H 1.1036 -1.6235 -1.1232
H -0.8182 0.3900 -2.3655
H 2.4503 3.6271 -1.8361
H -1.7938 2.0774 1.4517
C 3.0466 -2.5452 0.7502
H -5.9799 1.2645 1.1714
H -4.9267 0.0587 1.8997
H 3.9745 -2.4370 -3.1498
H -3.5974 3.3430 2.7535
C 3.8735 2.1787 -1.1351
H 1.2186 -0.1700 1.3696
C -0.8600 0.1528 -0.2359
H -4.5897 1.9205 4.5188
C -2.2962 0.6666 -0.1085
N -3.9746 1.6403 3.7693
H 1.9705 -2.6705 0.6286
C 3.2359 -0.0444 -1.1006
C -3.3526 -0.4038 -0.3770
C -4.9890 0.8133 1.1133
H 3.4757 -3.5295 0.9496
N -4.2029 2.5333 2.6745
N 4.1731 0.9046 -0.8816
H -1.1690 -1.2377 -1.8268
H 3.2153 -1.9254 1.6319
H -4.0541 2.6750 0.6449
C 1.9504 0.2797 -1.5777
H 4.6544 2.9015 -0.9347
C 3.5871 -2.9014 -2.2417
H 4.1131 -3.8481 -2.1041
H -3.2235 -0.8279 -1.3735
H -0.1875 0.9879 -0.0078
C -0.5407 -0.3687 -1.6299

Structure: CO[C@@H](CCc1cccnc1[Si](C)(C)C)[C@H]1CCC[C@@H](NN)C1

56
C18H33N3OSi
C -1.2515 5.4348 1.1528
H 0.8362 -1.8816 -2.5313
H -1.3740 0.1716 4.5985
H -2.2951 5.3985 1.4686
H -0.1420 1.4515 -1.1237
H -0.8038 0.0319 -1.8835
Si -0.7663 3.8588 0.2853
C 1.0435 3.9180 -0.1766
H -2.8922 3.6119 -0.9798
C -0.5209 0.4522 -0.9173
C -1.6142 0.3193 2.4611
C 0.6034 -1.8445 -0.3855
H 1.6465 4.0303 0.7258
H -0.6407 5.5922 2.0394
H 1.3736 3.0156 -0.6934
C 0.6674 -0.3128 -0.3442
C -0.4050 -4.5789 -0.7421
C -1.4679 1.1355 1.3409
C 2.9992 0.1231 -0.3835
H 2.1818 -4.1709 -0.7995
O 1.7921 0.1206 -1.1128
H -1.9929 -0.6877 2.3415
C -0.7693 2.0801 3.8160
H -2.2487 -0.3943 0.0908
N -0.6526 2.8942 2.7678
H 0.8176 0.0006 0.6976
H 0.8947 -4.2607 0.9600
N 2.7342 -3.8381 -2.6529
H 0.0783 -4.2613 -2.8076
C -1.8394 3.7219 -1.2456
H -0.4607 2.4848 4.7718
H -0.7881 -4.4732 1.3757
H -0.0567 -2.0948 1.6611
C -1.2679 0.7891 3.7181
H 3.2662 -0.8729 -0.0189
H -1.3390 -2.2515 0.4656
H -1.4609 -4.4208 -0.9772
H 2.9367 0.8049 0.4702
H -2.4790 1.2147 -0.5445
H -1.7437 4.6541 -1.8067
H -0.8003 -2.1743 -1.9869
H -1.1315 6.2894 0.4844
C -1.0081 2.4513 1.5394
H 2.5115 -2.8722 -2.8750
H -1.5674 2.9079 -1.9152
H -0.2215 -5.6532 -0.7598
C 0.4316 -3.9127 -1.8332
H 1.6262 -2.1676 -0.1565
C 0.2490 -2.3904 -1.7645
H 1.2468 4.7718 -0.8255
C -0.1225 -4.0077 0.6474
C -1.7634 0.5743 -0.0272
C -0.2915 -2.4901 0.6702
H 3.7788 0.4654 -1.0586
N 1.8125 -4.3842 -1.7150
H 2.6509 -4.3735 -3.5061

Structure: CO[C@@H](CCc1cccnc1[Si](C)(C)C)[C@H]1CCC[C@H](NN)C1

47
C12H23N7O3SSi
H -0.9243 -3.1528 -0.5572
C 2.5895 -2.0312 -2.1805
H -0.3076 -0.1649 4.7231
H -3.4907 3.1528 -0.9595
N -1.2970 3.1179 -2.6576
C 0.5322 1.6709 -2.4423
C -3.2070 1.2050 -0.7882
H 0.3430 -3.4038 0.6598
H 2.1055 -1.3636 0.1153
H 2.3485 0.6528 -2.7984
H 2.0091 -0.0266 2.2255
C -0.5538 -2.8357 0.4171
C 1.4506 -0.7682 -0.5436
H 0.6945 -2.3259 3.0310
C 2.0850 0.6333 -0.6622
Si -0.1845 -1.0197 0.3759
N 1.5748 -1.8968 2.7554
C 1.9261 1.3000 -2.0310
H 2.5303 2.2096 -2.0242
C 0.0261 -0.2023 2.1113
H 0.3381 3.6807 -1.5256
H 3.1595 0.5608 -0.4726
C -1.7162 -0.1864 -0.3425
H -4.6983 2.2060 -1.6531
O 1.3614 -1.4484 -1.7982
S -1.7235 1.7925 -3.5404
H -0.1265 -0.0709 -3.6161
C -0.3011 0.9210 -3.2317
H -1.7097 0.7268 4.0797
N -4.0111 2.2902 -0.9235
C -1.2380 -0.2539 4.1617
H 1.6726 1.2798 0.1154
N 1.2929 -0.4649 2.7946
H 2.1894 -2.0631 3.5452
C -0.1009 2.9076 -2.1426
O -3.6311 0.0487 -1.2863
H 2.4413 -2.4915 -3.1543
H 2.8958 -2.7967 -1.4617
H -0.8458 1.5456 1.4926
H -1.3222 -3.0463 1.1601
H -1.9157 -0.9265 4.6791
H 0.0561 1.6734 2.8967
N -2.6080 -0.8967 -0.9791
O -1.0138 -0.8228 2.8795
N -2.0549 1.1468 -0.1864
N -0.0271 1.2228 1.9949
H 3.3863 -1.2852 -2.2557

Structure: CO[C@@H](CCc1cnsc1)[Si@](C)(c1noc(N)n1)[C@](N)(NN)OC

30
C12H14N2OS
H 0.3850 2.8464 1.0496
H 1.9137 1.2102 -0.0971
C 2.2026 -2.9805 0.1235
H 0.7541 1.0777 -1.4178
H 1.8280 -4.6801 -1.1368
H -1.5790 -0.0256 2.3969
H -0.2571 -3.7380 -2.0783
H 2.3059 -1.1649 1.2742
H -0.9587 0.2616 0.2162
S -3.4921 3.0111 -0.4262
C 0.8536 1.2716 -0.3491
C 0.3253 2.6693 -0.0208
C 1.7564 -1.7295 0.5329
N -2.0790 2.9044 0.4141
H 3.1117 -3.3906 0.5411
C 1.4819 -3.7062 -0.8205
N -1.3965 2.8345 -1.7969
H -0.4063 -1.3599 2.5231
H -3.1970 2.9755 -2.8806
C 0.5826 -1.1931 0.0059
H -0.3202 0.0115 3.6510
C -0.1365 -1.9263 -0.9339
C 0.3110 -3.1764 -1.3499
C -0.5409 -0.2804 2.6285
C -1.0941 2.8231 -0.4567
C -2.6916 2.9371 -1.9281
O 0.3448 0.4363 1.7937
H -1.0541 -1.5181 -1.3396
H 0.9277 3.4153 -0.5389
C 0.1188 0.1841 0.4204

Structure: CO[C@@H](CCc1ncsn1)c1ccccc1